Calculated conformers (gas phase, atoms numbered as in the SMILES, hydrogens last, ±0.1 kcal/mol)

CN[C@@]1([N+](=O)[O-])CN[C@@H](CO)S[C@@H]1CN(C)C:

| conformer | shape | relative energy (kcal/mol) |
| --- | --- | --- |
| 1 | C1-N2-C3-N4 -55°; N2-C3-N4-O5 128°; N8-C9-C10-O11 -174°; C9-C10-O11-H28 65°; S12-C13-C14-N15 174°; N2 on C3 equatorial; N4 on C3 axial; C10 on C9 axial; C14 on C13 equatorial; hydrogen bond N2-H···N15 2.00 Å; hydrogen bond N8-H···O5 2.23 Å | 0.00 |
| 2 | C1-N2-C3-N4 -57°; N2-C3-N4-O5 -49°; N8-C9-C10-O11 -173°; C9-C10-O11-H28 -64°; S12-C13-C14-N15 -61°; N2 on C3 axial; N4 on C3 equatorial; C10 on C9 equatorial; C14 on C13 axial | 0.77 |
| 3 | C1-N2-C3-N4 -162°; N2-C3-N4-O5 -59°; N8-C9-C10-O11 -51°; C9-C10-O11-H28 33°; S12-C13-C14-N15 176°; N2 on C3 equatorial; N4 on C3 axial; C10 on C9 axial; C14 on C13 equatorial; hydrogen bond N2-H···N15 2.08 Å; hydrogen bond N8-H···O6 2.20 Å; hydrogen bond O11-H···N8 2.18 Å | 1.39 |
| 4 | C1-N2-C3-N4 68°; N2-C3-N4-O5 -160°; N8-C9-C10-O11 60°; C9-C10-O11-H28 -173°; S12-C13-C14-N15 106° | 3.31 |
| 5 | C1-N2-C3-N4 169°; N2-C3-N4-O5 134°; N8-C9-C10-O11 -51°; C9-C10-O11-H28 32°; S12-C13-C14-N15 53°; N2 on C3 equatorial; N4 on C3 axial; C10 on C9 axial; C14 on C13 equatorial; hydrogen bond N8-H···O5 2.22 Å; hydrogen bond O11-H···N8 2.17 Å | 3.50 |

CN[C@@]1([N+](=O)[O-])CN[C@@H](CO)S[C@H]1CN(C)C:

| conformer | shape | relative energy (kcal/mol) |
| --- | --- | --- |
| 1 | C1-N2-C3-N4 -58°; N2-C3-N4-O5 -61°; N8-C9-C10-O11 172°; C9-C10-O11-H28 -70°; S12-C13-C14-N15 -32°; N2 on C3 equatorial; N4 on C3 axial; C10 on C9 axial; C14 on C13 axial; hydrogen bond O11-H···N15 2.01 Å | 0.00 |
| 2 | C1-N2-C3-N4 -62°; N2-C3-N4-O5 -49°; N8-C9-C10-O11 57°; C9-C10-O11-H28 57°; S12-C13-C14-N15 66°; hydrogen bond N8-H···N15 2.11 Å | 4.18 |
| 3 | C1-N2-C3-N4 -67°; N2-C3-N4-O5 -23°; N8-C9-C10-O11 -60°; C9-C10-O11-H28 48°; S12-C13-C14-N15 -95° | 4.31 |
| 4 | C1-N2-C3-N4 -57°; N2-C3-N4-O5 -64°; N8-C9-C10-O11 -59°; C9-C10-O11-H28 45°; S12-C13-C14-N15 68°; N2 on C3 equatorial; N4 on C3 axial; C10 on C9 axial; C14 on C13 axial; hydrogen bond N8-H···O6 2.18 Å; hydrogen bond O11-H···N8 2.28 Å | 4.44 |
| 5 | C1-N2-C3-N4 -79°; N2-C3-N4-O5 -175°; N8-C9-C10-O11 -171°; C9-C10-O11-H28 -60°; S12-C13-C14-N15 -177°; N2 on C3 axial; N4 on C3 equatorial; C10 on C9 equatorial; C14 on C13 equatorial | 6.41 |

CN[C@@]1([N+](=O)[O-])CN[C@H](CO)S[C@@H]1CN(C)C:

| conformer | shape | relative energy (kcal/mol) |
| --- | --- | --- |
| 1 | C1-N2-C3-N4 -59°; N2-C3-N4-O5 -52°; N8-C9-C10-O11 59°; C9-C10-O11-H28 -43°; S12-C13-C14-N15 73°; N2 on C3 equatorial; N4 on C3 axial; C10 on C9 equatorial; C14 on C13 equatorial; hydrogen bond N8-H···O6 2.23 Å; hydrogen bond O11-H···N8 2.30 Å | 0.00 |
| 2 | C1-N2-C3-N4 -60°; N2-C3-N4-O5 134°; N8-C9-C10-O11 -54°; C9-C10-O11-H28 81°; S12-C13-C14-N15 49°; N2 on C3 equatorial; N4 on C3 axial; C10 on C9 equatorial; C14 on C13 equatorial; hydrogen bond N8-H···O5 2.19 Å | 2.19 |
| 3 | C1-N2-C3-N4 -63°; N2-C3-N4-O5 -31°; N8-C9-C10-O11 59°; C9-C10-O11-H28 -43°; S12-C13-C14-N15 -16°; N2 on C3 equatorial; N4 on C3 axial; C10 on C9 equatorial; C14 on C13 equatorial; hydrogen bond N8-H···O6 2.23 Å; hydrogen bond O11-H···N8 2.29 Å | 2.97 |
| 4 | C1-N2-C3-N4 -71°; N2-C3-N4-O5 130°; N8-C9-C10-O11 57°; C9-C10-O11-H28 -44°; S12-C13-C14-N15 167°; N2 on C3 axial; N4 on C3 equatorial; C10 on C9 axial; C14 on C13 axial; hydrogen bond O11-H···N8 2.27 Å | 4.36 |
| 5 | C1-N2-C3-N4 69°; N2-C3-N4-O5 21°; N8-C9-C10-O11 -47°; C9-C10-O11-H28 59°; S12-C13-C14-N15 104° | 5.31 |

S[C@@]1(/N=C\[C@@H]2CCCC[C@H]3CCCC[C@H]32)C[C@@H](Cl)CCS1:

| conformer | shape | relative energy (kcal/mol) |
| --- | --- | --- |
| 1 | H22-S1-C2-N3 -168°; S1-C2-N3-C4 -65°; N3-C4-C5-C6 -105°; S1 on C2 equatorial; N3 on C2 axial; Cl18 on C17 equatorial; C9 on C10 axial; C5 on C15 equatorial | 0.00 |
| 2 | H22-S1-C2-N3 68°; S1-C2-N3-C4 -75°; N3-C4-C5-C6 -105° | 4.17 |
| 3 | H22-S1-C2-N3 61°; S1-C2-N3-C4 60°; N3-C4-C5-C6 -104° | 5.51 |

CC(C)(C)CC(=S)CN:

| conformer | shape | relative energy (kcal/mol) |
| --- | --- | --- |
| 1 | C1-C2-C5-C6 -69°; C2-C5-C6-S7 83°; C5-C6-C8-N9 175°; C6-C8-N9-H23 52° | 0.00 |
| 2 | C1-C2-C5-C6 -53°; C2-C5-C6-S7 -87°; C5-C6-C8-N9 81°; C6-C8-N9-H23 57° | 2.18 |
| 3 | C1-C2-C5-C6 172°; C2-C5-C6-S7 -98°; C5-C6-C8-N9 31°; C6-C8-N9-H23 -88° | 3.47 |

O=C(O)C/C=C/C=N/c1ccc(Cl)cc1:

| conformer | shape | relative energy (kcal/mol) |
| --- | --- | --- |
| 1 | O1-C2-O3-H16 1°; O1-C2-C4-C5 14°; C2-C4-C5-C6 133°; C5-C6-C7-N8 -180°; C7-N8-C9-C10 42° | 0.00 |
| 2 | O1-C2-O3-H16 0°; O1-C2-C4-C5 -132°; C2-C4-C5-C6 120°; C5-C6-C7-N8 -179°; C7-N8-C9-C10 -140° | 0.59 |
| 3 | O1-C2-O3-H16 0°; O1-C2-C4-C5 -6°; C2-C4-C5-C6 1°; C5-C6-C7-N8 180°; C7-N8-C9-C10 42° | 2.01 |
| 4 | O1-C2-O3-H16 1°; O1-C2-C4-C5 -123°; C2-C4-C5-C6 118°; C5-C6-C7-N8 -12°; C7-N8-C9-C10 -43° | 3.14 |